Calculated positions (pm), a relaxed molecule. Atoms in the order of the SMILES, hydrogens last

C=CO[C@@H](/C=C\S(C)(=O)=O)CO

atom x y z
C1 -152.4 -192.9 114.1
C2 -251.5 -111.1 78.5
O3 -242.2 13.9 26.6
C4 -111.3 66.5 8.7
C5 -47.6 3.0 -111.3
C6 81.5 -15.4 -139.0
S7 217.0 28.5 -36.6
C8 273.8 -127.2 24.1
O9 170.5 103.8 77.0
O10 318.9 82.7 -121.0
C11 -132.8 216.8 -12.1
O12 -15.3 285.8 -44.9
H13 -48.2 -167.4 104.5
H14 -177.9 -289.3 154.9
H15 -355.3 -139.3 88.7
H16 -52.2 50.4 98.8
H17 -119.1 -27.8 -187.0
H18 113.5 -58.2 -233.1
H19 300.3 -190.5 -60.2
H20 361.9 -105.3 83.9
H21 196.3 -172.7 85.1
H22 -202.5 230.8 -94.7
H23 -179.7 255.4 78.7
H24 54.2 259.4 16.5

Double bonds: C1=C2, C5=C6, S7=O9, S7=O10

Angles: C1–C2–O3 128°, C2–O3–C4 117°, O3–C4–C5 110°, O3–C4–C11 105°, C5–C4–C11 111°, C4–C5–C6 129°, C5–C6–S7 126°, C6–S7–C8 103°, C6–S7–O9 110°, C6–S7–O10 108°, C8–S7–O9 107°, C8–S7–O10 108°, O9–S7–O10 120°, C4–C11–O12 113°

C4 [C@@H]: H16, C5, C11 clockwise seen from O3
C5=C6 Z: C4 and S7 on the same side